Enthalpies of isomers of C10H16O (computed, isolated molecules, 298.15 K, ±0.2 kcal/mol):

isomer,relative enthalpy (kcal/mol)
C=C(C)CC(=O)/C=C\C(C)C,1.9
C=C(C)CC(=O)/C=C/C(C)C,0.0